## Computed tautomers (isolated molecules, 298.15 K, ±0.5 kcal/mol)

{"tautomer_a": "C=Cc1cc(OC)n[nH]1", "tautomer_b": "C=Cc1cc(OC)[nH]n1", "delta_h_a_to_b_kcal_per_mol": 1.7, "delta_g_a_to_b_kcal_per_mol": 1.9}
{"tautomer_a": "C=Cc1cc(OC)n[nH]1", "tautomer_b": "CC=C1C=C(OC)N=N1", "delta_h_a_to_b_kcal_per_mol": 18.6, "delta_g_a_to_b_kcal_per_mol": 18.8}
{"tautomer_a": "C=Cc1cc(S(C)(=O)=O)[nH]n1", "tautomer_b": "CC=C1C=C(S(C)(=O)=O)N=N1", "delta_h_a_to_b_kcal_per_mol": 21.1, "delta_g_a_to_b_kcal_per_mol": 20.8}
{"tautomer_a": "C=Cc1cc(S(C)(=O)=O)[nH]n1", "tautomer_b": "C=Cc1cc(S(C)(=O)=O)n[nH]1", "delta_h_a_to_b_kcal_per_mol": 0.8, "delta_g_a_to_b_kcal_per_mol": 0.6}
{"tautomer_a": "C=Cc1cc([N+](=O)[O-])n[nH]1", "tautomer_b": "C=Cc1cc([N+](=O)[O-])[nH]n1", "delta_h_a_to_b_kcal_per_mol": -0.6, "delta_g_a_to_b_kcal_per_mol": -0.3}
{"tautomer_a": "C=Cc1cc([N+](=O)[O-])n[nH]1", "tautomer_b": "C=CC1=CC(=[N+]([O-])O)N=N1", "delta_h_a_to_b_kcal_per_mol": 23.4, "delta_g_a_to_b_kcal_per_mol": 24.1}
{"tautomer_a": "C=Cc1cc([N+](=O)[O-])n[nH]1", "tautomer_b": "C=CC1=CC([N+](=O)[O-])N=N1", "delta_h_a_to_b_kcal_per_mol": 28.3, "delta_g_a_to_b_kcal_per_mol": 28.3}
{"tautomer_a": "C=Cc1cc([N+](=O)[O-])n[nH]1", "tautomer_b": "CC=C1C=C([N+](=O)[O-])N=N1", "delta_h_a_to_b_kcal_per_mol": 21.9, "delta_g_a_to_b_kcal_per_mol": 21.8}